**Vibrations, calculated (isolated molecules, harmonic)**

**C[Si](C)(C)C(=O)CC(=O)Cc1ccccc1, C13H18O2Si**

Harmonic vibrations (cm^-1): 32, 40, 44, 59, 74, 88, 118, 124, 138, 156, 165, 178, 184, 203, 210, 254, 278, 329, 356, 398, 412, 434, 465, 487, 548, 617, 628, 632, 684, 706, 710, 714, 744, 747, 769, 775, 792, 844, 864, 866, 870, 872, 907, 941, 950, 992, 1008, 1019, 1035, 1051, 1099, 1146, 1171, 1181, 1201, 1227, 1248, 1286, 1289, 1295, 1313, 1321, 1336, 1365, 1436, 1456, 1459, 1460, 1461, 1467, 1471, 1477, 1488, 1533, 1630, 1653, 1687, 1769, 3023, 3030, 3034, 3045, 3060, 3097, 3108, 3110, 3112, 3116, 3118, 3119, 3126, 3167, 3176, 3188, 3195, 3207
Zero-point energy: 173.6 kcal/mol
Entropy at 298.15 K (vibrations below 60 cm^-1 counted as 60): 584.7 J/(mol K)
Rotational constants (GHz): 0.572, 0.428, 0.306

**CCc1ccncc1N(/C=N\O)OC(=O)O, C9H11N3O4**

Harmonic vibrations (cm^-1): 18, 43, 64, 67, 73, 95, 122, 143, 201, 202, 247, 274, 290, 335, 378, 394, 438, 466, 520, 539, 551, 566, 604, 623, 685, 762, 779, 789, 791, 798, 845, 854, 876, 932, 945, 971, 992, 998, 1035, 1057, 1093, 1097, 1139, 1192, 1202, 1241, 1254, 1289, 1308, 1334, 1345, 1359, 1388, 1404, 1414, 1446, 1495, 1503, 1514, 1532, 1613, 1643, 1713, 1854, 3044, 3059, 3109, 3125, 3141, 3168, 3174, 3192, 3221, 3815, 3842
Zero-point energy: 129.6 kcal/mol
Entropy at 298.15 K (vibrations below 60 cm^-1 counted as 60): 525.3 J/(mol K)
Rotational constants (GHz): 0.697, 0.431, 0.394

**O=C(/C=C\OC(F)(F)F)C[C@@H]1CO1, C7H7F3O3**

Harmonic vibrations (cm^-1): 21, 34, 55, 79, 85, 105, 158, 202, 291, 331, 382, 403, 438, 439, 555, 587, 599, 627, 651, 767, 786, 825, 858, 884, 901, 921, 959, 1010, 1070, 1082, 1126, 1158, 1178, 1211, 1226, 1239, 1253, 1283, 1293, 1326, 1375, 1440, 1450, 1471, 1539, 1705, 1730, 3049, 3092, 3114, 3160, 3203, 3211, 3221
Zero-point energy: 87.4 kcal/mol
Entropy at 298.15 K (vibrations below 60 cm^-1 counted as 60): 474.7 J/(mol K)
Rotational constants (GHz): 1.354, 0.378, 0.318